Proton affinities (calculated, gas phase, 298.15 K, from a machine-learned potential, ±0.02 eV):

**CCCSCS**

ion formed	atom	proton affinity (eV)
CCC[SH+]CS	S	8.679
CCCSC[SH2+]	S	8.212

**CC(=O)SCC(C)C**

ion formed	atom	proton affinity (eV)
CC(=[OH+])SCC(C)C	O	8.755
CC(=O)[SH+]CC(C)C	S	8.279

**CC=CCN**

ion formed	atom	proton affinity (eV)
CC=CC[NH3+]	N	9.561

**CSN1CCN(O)CC1**

ion formed	atom	proton affinity (eV)
CS[NH+]1CCN(O)CC1	N	9.523
CSN1CC[NH+](O)CC1	N	9.362
C[SH+]N1CCN(O)CC1	S	8.829

**CSCC=CCl**

ion formed	atom	proton affinity (eV)
C[SH+]CC=CCl	S	8.696

**CP(C)n1ccnc1**

ion formed	atom	proton affinity (eV)
CP(C)n1cc[nH+]c1	N	10.079
C[PH+](C)n1ccnc1	P	9.223

**CC(O)(C#N)CCl**

ion formed	atom	proton affinity (eV)
CC(O)(C#[NH+])CCl	N	8.104
CC([OH2+])(C#N)CCl	O	7.508

**CCCC#CCSC**

ion formed	atom	proton affinity (eV)
CCCC#CC[SH+]C	S	8.779

**CC(=O)c1cocc1N**

ion formed	atom	proton affinity (eV)
CC(=O)c1cocc1[NH3+]	N	9.319

**COCC(=O)OCSC**

ion formed	atom	proton affinity (eV)
COCC(=[OH+])OCSC	O	8.968
C[OH+]CC(=O)OCSC	O	8.675
COCC(=O)OC[SH+]C	S	8.501
COCC(=O)[OH+]CSC	O	8.225

**CC1OCCCS1**

ion formed	atom	proton affinity (eV)
CC1OCCC[SH+]1	S	8.844
CC1[OH+]CCCS1	O	8.530